Isomers of C7H11N3OS2 (calculated, isolated molecules, 298.15 K, ±0.2 kcal/mol):

isomer: relative enthalpy (kcal/mol)
C[C@@H]1CCS[C@@H](Oc2ncsn2)N1: 0.0
C[C@@H]1CCS[C@H](Oc2ncsn2)N1: 0.7